Distorted molecules, calculated positions (Å) and forces (eV/Å, ±0.009). Atoms in the order of the SMILES, hydrogens last

# OO[C@@H]1CCC[C@@H]1C1CC1

Energy above the relaxed shape: 5.359 eV

atom,x (Å),y (Å),z (Å),Fx (eV/Å),Fy (eV/Å),Fz (eV/Å)
O1,2.794,-0.551,-1.523,-1.731,0.705,-2.470
O2,1.268,-0.475,-1.163,2.137,-3.880,-5.477
C3,1.201,0.393,-0.225,-2.150,-0.080,4.389
C4,1.970,-0.192,0.952,-5.802,7.853,4.806
C5,1.199,-1.151,1.725,-4.078,-0.396,0.835
C6,-0.293,-1.099,0.997,-0.625,1.530,5.655
C7,-0.273,0.201,0.202,-0.177,0.467,3.024
C8,-1.314,0.190,-0.789,0.528,-4.258,-1.645
C9,-1.897,1.321,-1.338,2.803,8.336,-7.805
C10,-2.727,0.640,-0.526,-4.468,-5.508,-2.539
H11,2.646,-0.263,-2.492,0.589,-0.734,2.164
H12,1.318,1.373,-0.553,0.975,1.979,-0.199
H13,2.894,-0.236,0.753,6.859,-1.158,-1.223
H14,1.933,0.917,1.812,0.460,-2.711,-2.333
H15,1.524,-2.096,1.576,1.223,-3.234,-0.741
H16,1.104,-1.151,2.872,0.301,0.997,-1.801
H17,-1.213,-1.058,1.980,2.634,0.062,-2.994
H18,-0.572,-1.973,0.490,0.031,-1.078,-1.036
H19,-0.498,1.017,0.912,0.340,-0.095,-0.088
H20,-1.144,-0.700,-1.425,-0.715,0.612,0.062
H21,-2.061,1.537,-2.522,0.054,-1.343,2.719
H22,-1.467,2.299,-1.077,-0.226,-0.372,0.614
H23,-3.650,0.141,-1.062,2.156,0.481,1.195
H24,-2.982,0.931,0.364,-1.115,1.828,4.890

# O=C(O)[C@@H]1N[C@@H]1[SiH3]

Energy above the relaxed shape: 7.341 eV

atom,x (Å),y (Å),z (Å),Fx (eV/Å),Fy (eV/Å),Fz (eV/Å)
O1,-1.268,1.319,0.435,6.392,-1.576,-1.469
C2,-0.444,0.473,1.097,-18.023,8.900,0.787
O3,-1.355,0.272,2.173,6.196,-5.827,2.397
C4,0.530,-0.324,0.812,5.915,-3.705,6.305
N5,1.697,0.467,0.292,1.129,-2.532,0.426
C6,1.040,-0.753,-0.363,-6.514,12.337,-5.560
Si7,-0.109,-0.211,-1.979,-1.593,-14.177,6.770
H8,-2.032,0.864,2.325,-1.509,2.522,-0.877
H9,0.859,-0.869,1.751,-0.534,0.397,-1.085
H10,1.264,1.296,-0.020,-0.449,1.166,-1.107
H11,1.490,-1.505,-0.473,6.828,-10.511,-0.910
H12,-1.498,-0.652,-1.406,0.987,0.586,-0.706
H13,0.150,-1.277,-2.871,0.552,-0.473,-1.369
H14,-0.091,0.895,-2.262,0.621,12.895,-3.601

# CC(=O)/C=C/CF

Energy above the relaxed shape: 0.314 eV

atom,x (Å),y (Å),z (Å),Fx (eV/Å),Fy (eV/Å),Fz (eV/Å)
C1,-0.831,-1.991,-1.369,2.187,2.469,-0.107
C2,-0.998,-0.609,-0.688,-1.524,-2.416,-1.118
O3,-2.083,-0.083,-0.742,-0.609,0.812,-0.002
C4,0.098,-0.079,0.053,2.354,-0.513,0.033
C5,0.056,1.107,0.613,0.467,1.199,0.936
C6,1.177,1.765,1.377,-2.021,1.790,-0.370
F7,2.296,1.043,1.357,1.228,-0.846,0.224
H8,0.027,-1.917,-2.067,-0.479,-0.079,0.130
H9,-0.528,-2.696,-0.653,0.194,-1.084,1.068
H10,-1.702,-2.256,-1.871,-1.410,-0.430,-0.728
H11,1.042,-0.627,0.060,-0.313,-0.032,0.087
H12,-0.855,1.664,0.536,-0.437,0.349,0.058
H13,1.376,2.772,0.917,-0.086,-0.832,0.306
H14,0.825,1.981,2.414,0.447,-0.385,-0.519

# CC#CCC(=O)OCOC(F)(F)F

Energy above the relaxed shape: 0.589 eV

atom,x (Å),y (Å),z (Å),Fx (eV/Å),Fy (eV/Å),Fz (eV/Å)
C1,-3.445,-0.040,-0.355,0.039,-0.040,-0.047
C2,-2.343,-0.252,0.578,-0.020,0.003,-0.027
C3,-1.427,-0.429,1.340,0.634,0.248,1.360
C4,-0.299,-0.556,2.339,1.171,-4.822,-8.581
C5,0.983,-0.052,1.618,-0.502,0.349,1.117
O6,1.661,0.813,2.093,0.283,0.107,-0.173
O7,1.271,-0.681,0.447,-0.464,-0.152,0.344
C8,2.372,-0.165,-0.258,0.003,0.086,0.038
O9,2.015,0.995,-0.985,0.005,-0.016,0.013
C10,1.425,0.790,-2.178,-0.027,-0.031,-0.020
F11,1.202,1.967,-2.728,0.002,-0.001,0.005
F12,0.266,0.141,-2.080,0.022,0.015,0.002
F13,2.198,0.076,-3.004,-0.003,0.010,0.009
H14,-4.100,0.755,-0.003,0.014,0.002,0.009
H15,-4.035,-0.947,-0.464,-0.009,-0.002,-0.011
H16,-3.061,0.241,-1.334,-0.014,-0.001,-0.001
H17,-0.432,-0.119,3.179,-0.839,2.929,5.466
H18,-0.120,-1.680,2.408,-0.289,1.322,0.490
H19,3.148,0.156,0.425,0.009,0.008,0.002
H20,2.701,-0.954,-0.926,-0.016,-0.014,0.003